**Enthalpies of isomers, computed (gas phase, 298.15 K, from a machine-learned potential, ±0.3 kcal/mol)**

**C12H22ClNO2S2**

isomer: relative enthalpy (kcal/mol)
CS(=O)(=O)[C@H]1CCN[C@@H]2CCCC[C@H](Cl)[C@H]2CS1: 0.0
CS(=O)(=O)[C@H]1CCN[C@H]2CCCC[C@@H](Cl)[C@H]2CS1: 2.6
CS(=O)(=O)[C@H]1CCN[C@H]2CCCC[C@H](Cl)[C@H]2CS1: 3.3
CS(=O)(=O)[C@H]1CCN[C@H]2CCCC[C@H](Cl)[C@@H]2CS1: 4.1

**C13H24N3O4P**

COC(=O)[C@H]1C[C@]2(/C=N/OP(C)C)CNC[C@@H](OC)[C@H]2N1: 0.0
COC(=O)[C@H]1C[C@@]2(/C=N/OP(C)C)CNC[C@H](OC)[C@H]2N1: 0.2
COC(=O)[C@H]1C[C@]2(/C=N/OP(C)C)CNC[C@H](OC)[C@H]2N1: 0.9
COC(=O)[C@H]1C[C@]2(/C=N\OP(C)C)CNC[C@@H](OC)[C@@H]2N1: 1.6

**C11H19F2NO2S2**

CCC[C@]12CCSC[C@H]1[C@H](S(N)(=O)=O)[C@H]2C(F)F: 0.0
CCC[C@]12CCSC[C@H]1[C@H](S(N)(=O)=O)[C@@H]2C(F)F: 0.6
CCC[C@]12CCSC[C@H]1[C@@H](S(N)(=O)=O)[C@H]2C(F)F: 4.4
CCC[C@]12CCSC[C@@H]1[C@H](S(N)(=O)=O)[C@H]2C(F)F: 11.9